**Proton affinities (calculated, gas phase, 298.15 K, ±0.5 kcal/mol)**

**O=C1C=CCC([SiH3])C1**

ion formed,atom,proton affinity (kcal/mol)
[OH+]=C1C=CCC([SiH3])C1,O,205.6

**COP(=O)(OC)Oc1cccc(CS)c1**

ion formed,atom,proton affinity (kcal/mol)
COP(=[OH+])(OC)Oc1cccc(CS)c1,O,214.1
COP(=O)(Oc1cccc(CS)c1)[OH+]C,O,186.2
COP(=O)(OC)[OH+]c1cccc(CS)c1,O,183.9